Computed vibrations of CS(=O)(=O)CSSCc1ccc(N)cc1, C9H13NO2S3 (gas phase, harmonic):

Harmonic vibrations (cm^-1): 21, 46, 58, 73, 90, 121, 135, 173, 199, 226, 257, 280, 284, 306, 319, 360, 367, 401, 418, 446, 489, 513, 526, 534, 632, 647, 679, 681, 739, 742, 782, 787, 832, 842, 854, 856, 899, 961, 973, 979, 982, 1034, 1091, 1126, 1143, 1170, 1175, 1200, 1228, 1234, 1273, 1306, 1344, 1350, 1360, 1369, 1405, 1459, 1462, 1466, 1481, 1560, 1634, 1657, 1674, 3046, 3057, 3063, 3138, 3146, 3164, 3167, 3168, 3172, 3184, 3191, 3566, 3668
Zero-point energy: 135.0 kcal/mol
Entropy at 298.15 K (vibrations below 60 cm^-1 counted as 60): 537.5 J/(mol K)
Rotational constants (GHz): 0.673, 0.295, 0.241